**Loss of hydrogen from the alcohol by substituent, calculated (isolated molecules, 298.15 K, machine-learned potential, ±3 kJ/mol)**

substituent,molecule,product,reaction enthalpy (kJ/mol)
hydroxy,CC(C)(C)CC(O)O,CC(C)(C)CC(=O)O + [H][H],1
bromo,CC(C)(C)CC(O)Br,CC(C)(C)CC(=O)Br + [H][H],40
methyl,CC(O)CC(C)(C)C,CC(=O)CC(C)(C)C + [H][H],51
allyl,C=CCC(O)CC(C)(C)C,C=CCC(=O)CC(C)(C)C + [H][H],61
propargyl,C#CCC(O)CC(C)(C)C,C#CCC(=O)CC(C)(C)C + [H][H],65
H,CC(C)(C)CCO,CC(C)(C)CC=O + [H][H],66
carboxy,CC(C)(C)CC(O)C(=O)O,CC(C)(C)CC(=O)C(=O)O + [H][H],76
methylsulfonyl,CC(C)(C)CC(O)S(C)(=O)=O,CC(C)(C)CC(=O)S(C)(=O)=O + [H][H],87